Bond dissociation enthalpy by substituent, computed (gas phase, 298.15 K, from a machine-learned potential, ±0.5 kcal/mol):

| substituent | molecule | product | bond dissociation enthalpy (kcal/mol) |
| --- | --- | --- | --- |
| vinyl | C=CCC(C)CCc1ccccc1 | [CH2]C=C + C[CH]CCc1ccccc1 | 73.6 |
| phenyl | CC(CCc1ccccc1)Cc1ccccc1 | C[CH]CCc1ccccc1 + [CH2]c1ccccc1 | 76.9 |
| amino | CC(CN)CCc1ccccc1 | C[CH]CCc1ccccc1 + [CH2]N | 80.6 |
| ethyl | CCCC(C)CCc1ccccc1 | [CH2]CC + C[CH]CCc1ccccc1 | 87.1 |
| isopropyl | CC(C)CC(C)CCc1ccccc1 | [CH2]C(C)C + C[CH]CCc1ccccc1 | 87.5 |
| aminomethyl | CC(CCN)CCc1ccccc1 | C[CH]CCc1ccccc1 + [CH2]CN | 87.7 |
| benzyl | CC(CCc1ccccc1)CCc1ccccc1 | C[CH]CCc1ccccc1 + [CH2]Cc1ccccc1 | 88.6 |
| trifluoromethyl | CC(CCc1ccccc1)CC(F)(F)F | C[CH]CCc1ccccc1 + [CH2]C(F)(F)F | 90.5 |

| substituent | molecule | product | bond dissociation enthalpy (kcal/mol) |
| --- | --- | --- | --- |
| phenyl | NC1CCN(c2ccccc2)CC1 | NC1C[CH]N(c2ccccc2)CC1 + [H] | 90.3 |
| H | NC1CCNCC1 | NC1C[CH]NCC1 + [H] | 91.4 |
| hydroxymethyl | NC1CCN(CO)CC1 | NC1C[CH]N(CO)CC1 + [H] | 91.6 |
| ethyl | CCN1CCC(N)CC1 | CCN1[CH]CC(N)CC1 + [H] | 91.9 |
| cyclopropyl | NC1CCN(C2CC2)CC1 | NC1C[CH]N(C2CC2)CC1 + [H] | 92.5 |
| methoxycarbonyl | COC(=O)N1CCC(N)CC1 | COC(=O)N1[CH]CC(N)CC1 + [H] | 93.7 |
| mercapto | NC1CCN(S)CC1 | NC1C[CH]N(S)CC1 + [H] | 93.7 |
| cyano | N#CN1CCC(N)CC1 | N#CN1[CH]CC(N)CC1 + [H] | 94.5 |

| substituent | molecule | product | bond dissociation enthalpy (kcal/mol) |
| --- | --- | --- | --- |
| ethyl | CCc1cocc1CO | CCc1[c]occ1CO + [H] | 119.7 |
| H | OCc1ccoc1 | OCc1c[c]oc1 + [H] | 119.7 |
| methoxycarbonyl | COC(=O)c1cocc1CO | COC(=O)c1[c]occ1CO + [H] | 120.4 |
| methoxy | COc1cocc1CO | COc1[c]occ1CO + [H] | 120.6 |
| trifluoromethyl | OCc1cocc1C(F)(F)F | OCc1co[c]c1C(F)(F)F + [H] | 121.2 |
| chloro | OCc1cocc1Cl | OCc1co[c]c1Cl + [H] | 121.5 |
| acetamido | CC(=O)Nc1cocc1CO | CC(=O)Nc1[c]occ1CO + [H] | 121.6 |
| nitro | O=[N+]([O-])c1cocc1CO | O=[N+]([O-])c1[c]occ1CO + [H] | 122.1 |